**Effects of one substituent (computed, gas phase, 298.15 K, from a machine-learned potential, ±2 kJ/mol)**

Bond dissociation enthalpy

substituent: molecule, product, bond dissociation enthalpy (kJ/mol)
- phenoxy: CC(=O)OCC(C)OC(=O)COc1ccccc1, CC(=O)O[CH]C(C)OC(=O)COc1ccccc1 + [H], 408.9
- mercapto: CC(=O)OCC(C)OC(=O)CS, CC(=O)O[CH]C(C)OC(=O)CS + [H], 416.3
- H: CC(=O)OCC(C)OC(C)=O, CC(=O)O[CH]C(C)OC(C)=O + [H], 417.7
- trifluoromethyl: CC(=O)OCC(C)OC(=O)CC(F)(F)F, CC(=O)O[CH]C(C)OC(=O)CC(F)(F)F + [H], 418.7
- phenyl: CC(=O)OCC(C)OC(=O)Cc1ccccc1, CC(=O)O[CH]C(C)OC(=O)Cc1ccccc1 + [H], 419.3
- tert-butyl: CC(=O)OCC(C)OC(=O)CC(C)(C)C, CC(=O)O[CH]C(C)OC(=O)CC(C)(C)C + [H], 422.6

- ethynyl: C#CC1CCN(N)C(=O)C1, C#C[C]1CCN(N)C(=O)C1 + [H], 365.3
- acetyl: CC(=O)C1CCN(N)C(=O)C1, CC(=O)[C]1CCN(N)C(=O)C1 + [H], 372.3
- cyano: N#CC1CCN(N)C(=O)C1, N#C[C]1CCN(N)C(=O)C1 + [H], 379.0
- methoxycarbonyl: COC(=O)C1CCN(N)C(=O)C1, COC(=O)[C]1CCN(N)C(=O)C1 + [H], 381.1
- dimethylamino: CN(C)C1CCN(N)C(=O)C1, CN(C)[C]1CCN(N)C(=O)C1 + [H], 383.2
- methylthio: CSC1CCN(N)C(=O)C1, CS[C]1CCN(N)C(=O)C1 + [H], 385.8
- nitro: NN1CCC([N+](=O)[O-])CC1=O, NN1CC[C]([N+](=O)[O-])CC1=O + [H], 394.8
- methoxy: COC1CCN(N)C(=O)C1, CO[C]1CCN(N)C(=O)C1 + [H], 399.5
- chloro: NN1CCC(Cl)CC1=O, NN1CC[C](Cl)CC1=O + [H], 404.7
- methyl: CC1CCN(N)C(=O)C1, C[C]1CCN(N)C(=O)C1 + [H], 407.3
- trifluoromethyl: NN1CCC(C(F)(F)F)CC1=O, NN1CC[C](C(F)(F)F)CC1=O + [H], 417.6
- acetoxy: CC(=O)OC1CCN(N)C(=O)C1, CC(=O)O[C]1CCN(N)C(=O)C1 + [H], 418.0

Proton affinity

substituent: molecule, product, proton affinity (kJ/mol)
- H: O=C(O)CCF, OC(=[OH+])CCF, 803.3
- methyl: CC(CF)C(=O)O, CC(CF)C(O)=[OH+], 813.3
- amino: NC(CF)C(=O)O, NC(CF)C(O)=[OH+], 826.3
- carboxy: O=C(O)C(CF)C(=O)O, O=C(O)C(CF)C(O)=[OH+], 830.7
- carboxymethyl: O=C(O)CC(CF)C(=O)O, O=C(O)CC(CF)C(O)=[OH+], 845.6
- 4-aminophenyl: Nc1ccc(C(CF)C(=O)O)cc1, Nc1ccc(C(CF)C(O)=[OH+])cc1, 848.7